Tautomeric equilibria, computed (isolated molecules, 298.15 K, from a machine-learned potential, ±0.014 eV)

tautomer A: tautomer B | ΔH (A to B) (eV) | ΔG (A to B) (eV) | B at equilibrium (%)
CC(=O)C(O)S: CC(O)C(=O)S | -0.182 | -0.161 | >99
CC(=O)C(O)S: CC(O)C(O)=S | -0.027 | 0.006 | 44
CC(=O)C(O)S: C=C(O)C(O)S | 0.576 | 0.607 | <1
CC(=O)C(O)S: CC(O)=C(O)S | 0.412 | 0.427 | <1
NNc1n[nH]nc1N: N=NC1=C(N)NNN1 | 1.688 | 1.734 | <1
NNc1n[nH]nc1N: N=c1[nH][nH]nc1NN | 0.838 | 0.872 | <1
NNc1n[nH]nc1N: N=NC1NNNC1=N | 1.725 | 1.754 | <1
NNc1n[nH]nc1N: N=c1[nH][nH][nH]c1=NN | 1.168 | 1.204 | <1
CC(N=O)B(O)O: CC(=NO)B(O)O | -0.855 | -0.856 | >99